Isomers of C10H13N3 (computed, gas phase, 298.15 K, machine-learned potential, ±1 kJ/mol)

isomer,relative enthalpy (kJ/mol)
c1nncc2c1N[C@@H]1CCCC[C@H]21,0.0
c1nncc2c1N[C@@H]1CCCC[C@@H]21,11.8